## Acidities, computed (isolated molecules, 298.15 K, ±0.6 kcal/mol)

### O=C1CCC(C(F)(F)F)CC1C1CC1

{"ion_formed": "O=C1CCC(C(F)(F)F)C[C-]1C1CC1", "atom": "C", "deprotonation_enthalpy_kcal_per_mol": 357.5}
{"ion_formed": "O=C1[CH-]CC(C(F)(F)F)CC1C1CC1", "atom": "C", "deprotonation_enthalpy_kcal_per_mol": 359.1}

### O=C1CCC(C(F)(F)F)CC1CO

{"ion_formed": "O=C1[CH-]CC(C(F)(F)F)CC1CO", "atom": "C", "deprotonation_enthalpy_kcal_per_mol": 348.5}
{"ion_formed": "O=C1CCC(C(F)(F)F)C[C-]1CO", "atom": "C", "deprotonation_enthalpy_kcal_per_mol": 349.9}
{"ion_formed": "O=C1CCC(C(F)(F)F)CC1C[O-]", "atom": "O", "deprotonation_enthalpy_kcal_per_mol": 357.9}

### O=C1CCC(C(F)(F)F)CC1Cc1ccccc1

{"ion_formed": "O=C1CCC(C(F)(F)F)C[C-]1Cc1ccccc1", "atom": "C", "deprotonation_enthalpy_kcal_per_mol": 353.0}
{"ion_formed": "O=C1[CH-]CC(C(F)(F)F)CC1Cc1ccccc1", "atom": "C", "deprotonation_enthalpy_kcal_per_mol": 355.7}

### O=C1CCC(C(F)(F)F)CC1Cl

{"ion_formed": "O=C1CCC(C(F)(F)F)C[C-]1Cl", "atom": "C", "deprotonation_enthalpy_kcal_per_mol": 350.7}
{"ion_formed": "O=C1[CH-]CC(C(F)(F)F)CC1Cl", "atom": "C", "deprotonation_enthalpy_kcal_per_mol": 352.2}

### O=C1CCC(C(F)(F)F)CC1F

{"ion_formed": "O=C1[CH-]CC(C(F)(F)F)CC1F", "atom": "C", "deprotonation_enthalpy_kcal_per_mol": 353.7}
{"ion_formed": "O=C1CCC(C(F)(F)F)C[C-]1F", "atom": "C", "deprotonation_enthalpy_kcal_per_mol": 357.2}

### O=C1CCC(C(F)(F)F)CC1O

{"ion_formed": "O=C1[CH-]CC(C(F)(F)F)CC1O", "atom": "C", "deprotonation_enthalpy_kcal_per_mol": 351.1}
{"ion_formed": "O=C1CCC(C(F)(F)F)C[C-]1O", "atom": "C", "deprotonation_enthalpy_kcal_per_mol": 354.3}
{"ion_formed": "O=C1CCC(C(F)(F)F)CC1[O-]", "atom": "O", "deprotonation_enthalpy_kcal_per_mol": 357.4}

### O=C1CCC(C2CC2)CC1Br

{"ion_formed": "O=C1CCC(C2CC2)C[C-]1Br", "atom": "C", "deprotonation_enthalpy_kcal_per_mol": 357.1}
{"ion_formed": "O=C1[CH-]CC(C2CC2)CC1Br", "atom": "C", "deprotonation_enthalpy_kcal_per_mol": 358.5}

### O=C1CCC(C2CC2)CC1C(F)(F)F

{"ion_formed": "O=C1CCC(C2CC2)C[C-]1C(F)(F)F", "atom": "C", "deprotonation_enthalpy_kcal_per_mol": 351.0}
{"ion_formed": "O=C1[CH-]CC(C2CC2)CC1C(F)(F)F", "atom": "C", "deprotonation_enthalpy_kcal_per_mol": 358.5}